Enthalpies of homolysis, computed (isolated molecules, 298.15 K, machine-learned potential, ±0.5 kcal/mol):

C=CCC(C)=COc1ccccc1:

bond: radicals formed | enthalpy of homolysis (kcal/mol)
C-C: vinyl radical ([CH]=C) + [CH2]C(C)=COc1ccccc1 | 85.7
C-C: allyl radical ([CH2]C=C) + C[C]=COc1ccccc1 | 87.5
C-C: C=CC[C]=COc1ccccc1 + methyl radical ([CH3]) | 103.5
C-O: [CH]=C(C)CC=C + phenoxy radical ([O]c1ccccc1) | 80.3
C-O: C=CCC(C)=C[O] + phenyl radical ([c]1ccccc1) | 74.1
C-H: [CH]=CCC(C)=COc1ccccc1 + hydrogen atom ([H]) | 111.2
C-H: C=[C]CC(C)=COc1ccccc1 + hydrogen atom ([H]) | 108.0
C-H: C=C[CH]C(C)=COc1ccccc1 + hydrogen atom ([H]) | 78.2
C-H: [CH2]C(=COc1ccccc1)CC=C + hydrogen atom ([H]) | 87.4
C-H: C=CCC(C)=[C]Oc1ccccc1 + hydrogen atom ([H]) | 109.0
C-H: C=CCC(C)=COc1[c]cccc1 + hydrogen atom ([H]) | 113.2
C-H: C=CCC(C)=COc1c[c]ccc1 + hydrogen atom ([H]) | 112.5
C-H: C=CCC(C)=COc1cc[c]cc1 + hydrogen atom ([H]) | 113.6

C=CCC=C(C)CO:

C-C: vinyl radical ([CH]=C) + [CH2]C=C(C)CO | 84.6
C-C: allyl radical ([CH2]C=C) + [CH]=C(C)CO | 85.9
C-C: C=CCC=[C]CO + methyl radical ([CH3]) | 100.2
C-C: C=CCC=[C]C + [CH2]O | 94.9
C-O: [CH2]C(C)=CCC=C + hydroxyl radical ([OH]) | 80.3
C-H: [CH]=CCC=C(C)CO + hydrogen atom ([H]) | 111.2
C-H: C=[C]CC=C(C)CO + hydrogen atom ([H]) | 107.6
C-H: C=C[CH]C=C(C)CO + hydrogen atom ([H]) | 77.6
C-H: C=CC[C]=C(C)CO + hydrogen atom ([H]) | 108.6
C-H: [CH2]C(=CCC=C)CO + hydrogen atom ([H]) | 88.4
C-H: C=CCC=C(C)[CH]O + hydrogen atom ([H]) | 81.5
O-H: C=CCC=C(C)C[O] + hydrogen atom ([H]) | 105.1

CC#CC(C)=Cc1ccncc1:

C-C: methyl radical ([CH3]) + [C]#CC(C)=Cc1ccncc1 | 122.5
C-C: [C]#CC + C[C]=Cc1ccncc1 | 134.9
C-C: CC#C[C]=Cc1ccncc1 + methyl radical ([CH3]) | 90.7
C-C: [CH]=C(C)C#CC + [c]1ccncc1 | 118.1
C-H: [CH2]C#CC(C)=Cc1ccncc1 + hydrogen atom ([H]) | 87.3
C-H: [CH2]C(C#CC)=Cc1ccncc1 + hydrogen atom ([H]) | 86.1
C-H: CC#CC(C)=[C]c1ccncc1 + hydrogen atom ([H]) | 106.8
C-H: CC#CC(C)=Cc1[c]cncc1 + hydrogen atom ([H]) | 113.2
C-H: CC#CC(C)=Cc1c[c]ncc1 + hydrogen atom ([H]) | 107.3

CC#CC=C(C)N:

C-C: methyl radical ([CH3]) + [C]#CC=C(C)N | 109.7
C-C: [C]#CC + [CH]=C(C)N | 143.5
C-C: CC#CC=[C]N + methyl radical ([CH3]) | 103.0
C-N: C[C]=CC#CC + amino radical ([NH2]) | 105.7
C-H: [CH2]C#CC=C(C)N + hydrogen atom ([H]) | 86.1
C-H: CC#C[C]=C(C)N + hydrogen atom ([H]) | 105.7
C-H: [CH2]C(N)=CC#CC + hydrogen atom ([H]) | 86.5
N-H: CC#CC=C(C)[NH] + hydrogen atom ([H]) | 85.5

CC(=CB(O)O)CCO:

C-C: methyl radical ([CH3]) + OCC[C]=CB(O)O | 100.3
C-B: [CH]=C(C)CCO + O[B]O | 118.1
B-O: CC(=C[B]O)CCO + hydroxyl radical ([OH]) | 148.2
C-C: C[C]=CB(O)O + [CH2]CO | 98.5
C-C: [CH2]C(C)=CB(O)O + [CH2]O | 75.4
C-O: [CH2]CC(C)=CB(O)O + hydroxyl radical ([OH]) | 97.6
C-H: [CH2]C(=CB(O)O)CCO + hydrogen atom ([H]) | 86.4
C-H: CC(=[C]B(O)O)CCO + hydrogen atom ([H]) | 104.9
O-H: CC(=CB([O])O)CCO + hydrogen atom ([H]) | 114.6
C-H: CC([CH]CO)=CB(O)O + hydrogen atom ([H]) | 90.1
C-H: CC(=CB(O)O)C[CH]O + hydrogen atom ([H]) | 95.0
O-H: CC(=CB(O)O)CC[O] + hydrogen atom ([H]) | 105.8

CC(=CB(O)O)c1ccc(C(F)(F)F)cc1:

C-C: methyl radical ([CH3]) + OB(O)C=[C]c1ccc(C(F)(F)F)cc1 | 90.2
C-B: [CH]=C(C)c1ccc(C(F)(F)F)cc1 + O[B]O | 115.9
B-O: CC(=C[B]O)c1ccc(C(F)(F)F)cc1 + hydroxyl radical ([OH]) | 147.3
C-C: C[C]=CB(O)O + FC(F)(F)c1cc[c]cc1 | 110.0
C-C: CC(=CB(O)O)c1cc[c]cc1 + F[C](F)F | 110.3
C-F: CC(=CB(O)O)c1ccc([C](F)F)cc1 + fluorine atom ([F]) | 118.5
C-H: [CH2]C(=CB(O)O)c1ccc(C(F)(F)F)cc1 + hydrogen atom ([H]) | 86.7
C-H: CC(=[C]B(O)O)c1ccc(C(F)(F)F)cc1 + hydrogen atom ([H]) | 104.1
O-H: CC(=CB([O])O)c1ccc(C(F)(F)F)cc1 + hydrogen atom ([H]) | 114.3
C-H: CC(=CB(O)O)c1[c]cc(C(F)(F)F)cc1 + hydrogen atom ([H]) | 112.5
C-H: CC(=CB(O)O)c1c[c]c(C(F)(F)F)cc1 + hydrogen atom ([H]) | 114.2

CC(=CB(O)O)c1ccc(Cl)cc1:

C-C: methyl radical ([CH3]) + OB(O)C=[C]c1ccc(Cl)cc1 | 90.4
C-B: [CH]=C(C)c1ccc(Cl)cc1 + O[B]O | 116.1
B-O: CC(=C[B]O)c1ccc(Cl)cc1 + hydroxyl radical ([OH]) | 147.3
C-C: C[C]=CB(O)O + Clc1cc[c]cc1 | 110.4
C-Cl: CC(=CB(O)O)c1cc[c]cc1 + chlorine atom ([Cl]) | 96.9
C-H: [CH2]C(=CB(O)O)c1ccc(Cl)cc1 + hydrogen atom ([H]) | 86.7
C-H: CC(=[C]B(O)O)c1ccc(Cl)cc1 + hydrogen atom ([H]) | 104.3
O-H: CC(=CB([O])O)c1ccc(Cl)cc1 + hydrogen atom ([H]) | 114.4
C-H: CC(=CB(O)O)c1[c]cc(Cl)cc1 + hydrogen atom ([H]) | 112.3
C-H: CC(=CB(O)O)c1c[c]c(Cl)cc1 + hydrogen atom ([H]) | 114.5

CC(=CBr)Oc1ccccc1:

C-C: methyl radical ([CH3]) + BrC=[C]Oc1ccccc1 | 99.8
C-Br: [CH]=C(C)Oc1ccccc1 + bromine atom ([Br]) | 81.5
C-O: C[C]=CBr + phenoxy radical ([O]c1ccccc1) | 74.5
C-O: CC([O])=CBr + phenyl radical ([c]1ccccc1) | 73.2
C-H: [CH2]C(=CBr)Oc1ccccc1 + hydrogen atom ([H]) | 88.4
C-H: CC(=[C]Br)Oc1ccccc1 + hydrogen atom ([H]) | 110.7
C-H: CC(=CBr)Oc1[c]cccc1 + hydrogen atom ([H]) | 114.3
C-H: CC(=CBr)Oc1c[c]ccc1 + hydrogen atom ([H]) | 112.9
C-H: CC(=CBr)Oc1cc[c]cc1 + hydrogen atom ([H]) | 113.4